Calculated enthalpies of isomers (isolated molecules, 298.15 K)

C9H14FN (±0.9 kJ/mol):

isomer,ΔH relative to the lowest isomer listed (kJ/mol)
N#C[C@@H]1CCCC[C@H](F)CC1,5
N#C[C@@H]1CCCC[C@@H](F)CC1,0

C18H31N3 (±1.3 kJ/mol):

isomer,ΔH relative to the lowest isomer listed (kJ/mol)
C(=N/[C@@H]1CCC[C@H]2NC[C@H]3CCC[C@@]32C1)/N1CCCCC1,83
C(=N\[C@@H]1CCC[C@@H]2NC[C@@H]3CCC[C@]32C1)/N1CCCCC1,46
C(=N\[C@@H]1CCC[C@@H]2NC[C@H]3CCC[C@]32C1)/N1CCCCC1,7
C(=N\[C@@H]1CCC[C@@H]2NC[C@@H]3CCC[C@@]32C1)/N1CCCCC1,0

C10H19NO4S (±1.1 kJ/mol):

isomer,ΔH relative to the lowest isomer listed (kJ/mol)
CO[C@@]1(S(C)(=O)=O)C[C@@H]2CCOCC[C@@H]2N1,13
CO[C@@]1(S(C)(=O)=O)C[C@H]2CCOCC[C@H]2N1,9
CO[C@@]1(S(C)(=O)=O)C[C@H]2CCOCC[C@@H]2N1,3
CO[C@@]1(S(C)(=O)=O)C[C@@H]2CCOCC[C@H]2N1,0

C15H20N2O4 (±1.3 kJ/mol):

isomer,ΔH relative to the lowest isomer listed (kJ/mol)
C=C[C@@H](O)[C@@H](Cc1ncccn1)[C@H]1COC[C@H]1C(=O)OC,11
C=C[C@@H](O)[C@@H](Cc1ncccn1)[C@@H]1COC[C@@H]1C(=O)OC,9
C=C[C@@H](O)[C@H](Cc1ncccn1)[C@@H]1COC[C@@H]1C(=O)OC,8
C=C[C@@H](O)[C@@H](Cc1ncccn1)[C@@H]1COC[C@H]1C(=O)OC,0

C6H9ClO (±0.8 kJ/mol):

isomer,ΔH relative to the lowest isomer listed (kJ/mol)
CO/C(=C\Cl)C1CC1,12
CO/C(=C/Cl)C1CC1,0

C10H10ClN3O4 (±3 kJ/mol):

isomer,ΔH relative to the lowest isomer listed (kJ/mol)
C[C@@](Cl)(CC(=O)O)N(O)c1cccc2nnoc12,78
COC(=O)[C@@H](Cl)c1cnc(/C=N/O)nc1C(C)=O,0

C10H19NO2S2 (±3 kJ/mol):

isomer,ΔH relative to the lowest isomer listed (kJ/mol)
CS(=O)(=O)[C@@H]1CCCN[C@@H]2SCCC[C@@H]21,12
CS(=O)(=O)[C@@H]1CNC[C@@H]2CCCCS[C@@H]21,11
CN[C@@H]1CC[C@@H]2S[C@@H](S(C)(=O)=O)C[C@@]21C,0

C7H12O3 (±0.8 kJ/mol):

isomer,ΔH relative to the lowest isomer listed (kJ/mol)
O=C[C@@H](O)[C@@H](O)C1CCC1,3
O=C[C@@H](O)[C@H](O)C1CCC1,0